Proton affinities, calculated (isolated molecules, 298.15 K, machine-learned potential, ±2 kJ/mol)

CC(C)c1nc(Br)co1:

ion formed	atom	proton affinity (kJ/mol)
CC(C)c1[nH+]c(Br)co1	N	898.2

COC(Cl)CO:

ion formed	atom	proton affinity (kJ/mol)
C[OH+]C(Cl)CO	O	786.5
COC(Cl)C[OH2+]	O	782.7

COC(=O)c1cccc2ccc(SC)cc12:

ion formed	atom	proton affinity (kJ/mol)
COC(=[OH+])c1cccc2ccc(SC)cc12	O	867.4
COC(=O)c1cccc2ccc([SH+]C)cc12	S	856.5

C=CCC=NCCc1ccccc1:

ion formed	atom	proton affinity (kJ/mol)
C=CCC=[NH+]CCc1ccccc1	N	969.3